Conformers, computed (isolated molecules, atoms numbered as in the SMILES, hydrogens last, machine-learned potential, ±0.1 kcal/mol):

O=C(CS)/N=C/CCO

conformer: shape | energy above the lowest (kcal/mol)
1: O1-C2-C3-S4 122°; C2-C3-S4-H12 69°; O1-C2-N5-C6 -43°; N5-C6-C7-C8 6°; C6-C7-C8-O9 -64°; hydrogen bond O9-H···N5 2.19 Å | 0.00
2: O1-C2-C3-S4 23°; C2-C3-S4-H12 -34°; O1-C2-N5-C6 -44°; N5-C6-C7-C8 6°; C6-C7-C8-O9 -64°; hydrogen bond O9-H···N5 2.20 Å | 0.39
3: O1-C2-C3-S4 139°; C2-C3-S4-H12 -176°; O1-C2-N5-C6 -47°; N5-C6-C7-C8 2°; C6-C7-C8-O9 65°; hydrogen bond O9-H···N5 2.28 Å | 1.45
4: O1-C2-C3-S4 -114°; C2-C3-S4-H12 -66°; O1-C2-N5-C6 72°; N5-C6-C7-C8 -121°; C6-C7-C8-O9 60° | 1.54
5: O1-C2-C3-S4 -122°; C2-C3-S4-H12 -69°; O1-C2-N5-C6 53°; N5-C6-C7-C8 125°; C6-C7-C8-O9 65° | 2.45

O=C(CS)/N=C\CCO

1: O1-C2-C3-S4 -98°; C2-C3-S4-H12 68°; O1-C2-N5-C6 62°; N5-C6-C7-C8 -105°; C6-C7-C8-O9 52°; hydrogen bond O9-H···O1 1.98 Å | 0.00
2: O1-C2-C3-S4 100°; C2-C3-S4-H12 -68°; O1-C2-N5-C6 -66°; N5-C6-C7-C8 101°; C6-C7-C8-O9 -79°; hydrogen bond O9-H···O1 1.93 Å | 0.50
3: O1-C2-C3-S4 50°; C2-C3-S4-H12 -43°; O1-C2-N5-C6 -78°; N5-C6-C7-C8 -101°; C6-C7-C8-O9 61° | 0.55
4: O1-C2-C3-S4 121°; C2-C3-S4-H12 71°; O1-C2-N5-C6 -66°; N5-C6-C7-C8 -130°; C6-C7-C8-O9 56° | 1.24
5: O1-C2-C3-S4 -97°; C2-C3-S4-H12 65°; O1-C2-N5-C6 71°; N5-C6-C7-C8 122°; C6-C7-C8-O9 61° | 2.30

Cc1ccc2c(C=O)c[nH]c2c1

conformer: shape; energy above the lowest (kcal/mol)
1: C5-C6-C7-O8 0°; 0.00
2: C5-C6-C7-O8 -180°; 1.64

FC(F)(F)CCc1cccc(Cl)c1

conformer: shape | energy above the lowest (kcal/mol)
1: F1-C2-C5-C6 59°; C2-C5-C6-C7 179°; C5-C6-C7-C8 -89° | 0.00
2: F1-C2-C5-C6 68°; C2-C5-C6-C7 -68°; C5-C6-C7-C8 107° | 1.11
3: F1-C2-C5-C6 174°; C2-C5-C6-C7 71°; C5-C6-C7-C8 -105° | 1.12

c1ncnc(CC[C@H]2CCC[C@H]3SCCC[C@H]23)n1

1: N4-C5-C6-C7 -112°; C5-C6-C7-C8 58°; C6-C7-C8-C9 57°; C7 on C8 equatorial; S13 on C12 equatorial; C16 on C17 equatorial; C11 on C12 equatorial; C8 on C17 equatorial | 0.00
2: N4-C5-C6-C7 60°; C5-C6-C7-C8 56°; C6-C7-C8-C9 55°; C7 on C8 equatorial; S13 on C12 equatorial; C16 on C17 equatorial; C11 on C12 equatorial; C8 on C17 equatorial | 0.03
3: N4-C5-C6-C7 -90°; C5-C6-C7-C8 178°; C6-C7-C8-C9 -71°; C7 on C8 equatorial; S13 on C12 equatorial; C16 on C17 equatorial; C11 on C12 equatorial; C8 on C17 equatorial | 0.06
4: N4-C5-C6-C7 -90°; C5-C6-C7-C8 172°; C6-C7-C8-C9 54°; C7 on C8 equatorial; S13 on C12 equatorial; C16 on C17 equatorial; C11 on C12 equatorial; C8 on C17 equatorial | 0.67
5: N4-C5-C6-C7 -117°; C5-C6-C7-C8 67°; C6-C7-C8-C9 -78°; C7 on C8 equatorial; S13 on C12 equatorial; C16 on C17 equatorial; C11 on C12 equatorial; C8 on C17 equatorial | 0.68

c1ncnc(CC[C@H]2CCC[C@H]3SCCC[C@@H]23)n1

1: N4-C5-C6-C7 -129°; C5-C6-C7-C8 83°; C6-C7-C8-C9 174° | 0.00
2: N4-C5-C6-C7 -91°; C5-C6-C7-C8 -174°; C6-C7-C8-C9 177° | 0.77
3: N4-C5-C6-C7 -113°; C5-C6-C7-C8 57°; C6-C7-C8-C9 65° | 1.01
4: N4-C5-C6-C7 -119°; C5-C6-C7-C8 57°; C6-C7-C8-C9 56° | 2.15
5: N4-C5-C6-C7 -123°; C5-C6-C7-C8 64°; C6-C7-C8-C9 74° | 2.16